**Conformers, calculated (isolated molecules, atoms numbered as in the SMILES, hydrogens last, ±0.1 kcal/mol)**

COC(=O)CCN

conformer	shape	energy above the lowest (kcal/mol)
1	C1-O2-C3-O4 1°; O2-C3-C5-C6 179°; C3-C5-C6-N7 -66°; C5-C6-N7-H15 -170°	0.00
2	C1-O2-C3-O4 1°; O2-C3-C5-C6 -173°; C3-C5-C6-N7 64°; C5-C6-N7-H15 58°	0.66
3	C1-O2-C3-O4 -2°; O2-C3-C5-C6 -126°; C3-C5-C6-N7 63°; C5-C6-N7-H15 71°	1.63
4	C1-O2-C3-O4 1°; O2-C3-C5-C6 -175°; C3-C5-C6-N7 -177°; C5-C6-N7-H15 175°	1.73
5	C1-O2-C3-O4 0°; O2-C3-C5-C6 -180°; C3-C5-C6-N7 180°; C5-C6-N7-H15 59°	2.14

C(=N/c1ccccc1)/[C@]12NCO[C@H]1[C@H]1CCC[C@@H]1N2

conformer	shape	energy above the lowest (kcal/mol)
1	C1-N2-C3-C4 -95°; N2-C1-C9-N10 174°	0.00
2	C1-N2-C3-C4 97°; N2-C1-C9-N10 -155°	0.43
3	C1-N2-C3-C4 -100°; N2-C1-C9-N10 172°	1.14